# Calculated isomers (gas phase, 298.15 K)

## C13H22O (±1 kJ/mol)

{"isomer": "C1CC[C@H]2CCOC[C@@H]3CC[C@]23CC1", "relative_enthalpy_kj_per_mol": 0.0}
{"isomer": "C1CC[C@H]2CCOC[C@H]3CC[C@@]23CC1", "relative_enthalpy_kj_per_mol": 2.4}
{"isomer": "C1CC[C@H]2CCOC[C@H]3CC[C@]23CC1", "relative_enthalpy_kj_per_mol": 14.3}
{"isomer": "C1CC[C@H]2CCOC[C@@H]3CC[C@@]23CC1", "relative_enthalpy_kj_per_mol": 31.0}

## C10H16O2 (±2 kJ/mol)

{"isomer": "COC(=O)[C@H]1C[C@@H]2CCCC[C@@H]21", "relative_enthalpy_kj_per_mol": 0.0}
{"isomer": "C=C(CO/C=C/C(C)=O)C(C)C", "relative_enthalpy_kj_per_mol": 99.7}
{"isomer": "C=C[C@H](O/C=C\\CCO)C1CC1", "relative_enthalpy_kj_per_mol": 225.7}

## C8H13NO3 (±0.9 kJ/mol)

{"isomer": "CO[C@H]1CCC(=O)[C@H](C(N)=O)C1", "relative_enthalpy_kj_per_mol": 0.0}
{"isomer": "CO[C@H]1CCC(=O)[C@@H](C(N)=O)C1", "relative_enthalpy_kj_per_mol": 3.6}

## C10H17N5O3S4 (±1.3 kJ/mol)

{"isomer": "CSCS(=O)(=O)[C@H]1[C@H](CN)[C@H](NC(=O)c2nnsn2)[C@H]1SC", "relative_enthalpy_kj_per_mol": 0.0}
{"isomer": "CSCS(=O)(=O)[C@H]1[C@H](CN)[C@H](NC(=O)c2nnsn2)[C@@H]1SC", "relative_enthalpy_kj_per_mol": 3.5}
{"isomer": "CSCS(=O)(=O)[C@H]1[C@H](CN)[C@@H](NC(=O)c2nnsn2)[C@H]1SC", "relative_enthalpy_kj_per_mol": 7.8}
{"isomer": "CSCS(=O)(=O)[C@H]1[C@@H](CN)[C@H](NC(=O)c2nnsn2)[C@H]1SC", "relative_enthalpy_kj_per_mol": 15.7}

## C10H13F3 (±1 kJ/mol)

{"isomer": "C=CC[C@H]1CCC=C[C@@H]1C(F)(F)F", "relative_enthalpy_kj_per_mol": 0.0}
{"isomer": "C=CC[C@H]1CCC=C[C@H]1C(F)(F)F", "relative_enthalpy_kj_per_mol": 5.1}

## C9H10N2O3 (±3 kJ/mol)

{"isomer": "CC(=O)Nc1cc(O)ccc1/C=N/O", "relative_enthalpy_kj_per_mol": 0.0}
{"isomer": "COC(=O)C/C(=N\\O)c1ccncc1", "relative_enthalpy_kj_per_mol": 70.5}
{"isomer": "O=CN(Cc1ccccc1)C[N+](=O)[O-]", "relative_enthalpy_kj_per_mol": 170.7}
{"isomer": "Nc1ccc(CC(=O)C[N+](=O)[O-])cc1", "relative_enthalpy_kj_per_mol": 180.0}
{"isomer": "N/C=C\\OCc1ccc([N+](=O)[O-])cc1", "relative_enthalpy_kj_per_mol": 272.8}

## C14H18S (±1 kJ/mol)

{"isomer": "CC(C)(C)/C=C/C=C/C=C/c1cccs1", "relative_enthalpy_kj_per_mol": 0.0}
{"isomer": "CC(C)(C)/C=C/C=C\\C=C\\c1cccs1", "relative_enthalpy_kj_per_mol": 5.3}
{"isomer": "CC(C)(C)/C=C/C=C/C=C\\c1cccs1", "relative_enthalpy_kj_per_mol": 8.8}
{"isomer": "CC(C)(C)/C=C/C=C\\C=C/c1cccs1", "relative_enthalpy_kj_per_mol": 16.0}

## C11H9BrS (±2 kJ/mol)

{"isomer": "CSc1ccc2cccc(Br)c2c1", "relative_enthalpy_kj_per_mol": 0.0}
{"isomer": "CSc1cccc2ccc(Br)cc12", "relative_enthalpy_kj_per_mol": 6.3}
{"isomer": "Brc1cscc1Cc1ccccc1", "relative_enthalpy_kj_per_mol": 42.7}
{"isomer": "Br[C@H](c1ccccc1)c1cccs1", "relative_enthalpy_kj_per_mol": 43.4}
{"isomer": "Brc1ccc(Cc2ccccc2)s1", "relative_enthalpy_kj_per_mol": 55.6}